## Heats of reaction, calculated (gas phase, 298.15 K, from a machine-learned potential, ±0.6 kcal/mol)

{"reaction": "O=C(O)c1ncc(Cl)cn1 -> Clc1cncnc1 + carbon dioxide (O=C=O)", "heat_of_reaction_kcal_per_mol": -9.3, "gibbs_energy_of_reaction_kcal_per_mol": -19.7}
{"reaction": "CS(=O)(=O)C1CCCC(C=[N+]=[N-])C1 + chlorine (ClCl) -> CS(=O)(=O)C1CCC(Cl)C(C=[N+]=[N-])C1 + hydrogen chloride (Cl)", "heat_of_reaction_kcal_per_mol": -30.6, "gibbs_energy_of_reaction_kcal_per_mol": -29.9}
{"reaction": "NC(F)C(=O)OCF + water (O) -> NC(F)C(=O)O + OCF", "heat_of_reaction_kcal_per_mol": -0.7, "gibbs_energy_of_reaction_kcal_per_mol": -1.9}